Vibrations (computed, isolated molecules, harmonic):

C[Si](C)(C)c1nnc(C(F)(F)F)n1CS(N)(=O)=O, C7H13F3N4O2SSi

Harmonic vibrations (cm^-1): 31, 35, 53, 64, 84, 96, 106, 138, 152, 164, 171, 180, 183, 204, 215, 222, 233, 257, 268, 305, 321, 348, 369, 415, 427, 436, 443, 495, 500, 557, 574, 607, 645, 691, 698, 708, 722, 735, 753, 763, 772, 787, 788, 871, 876, 877, 910, 946, 1000, 1050, 1070, 1153, 1162, 1188, 1209, 1246, 1287, 1289, 1296, 1322, 1342, 1366, 1421, 1439, 1455, 1462, 1463, 1468, 1472, 1477, 1488, 1491, 1567, 1586, 3027, 3032, 3035, 3100, 3103, 3113, 3114, 3130, 3132, 3143, 3173, 3560, 3685
Zero-point energy: 139.1 kcal/mol
Entropy at 298.15 K (vibrations below 60 cm^-1 counted as 60): 614.9 J/(mol K)
Rotational constants (GHz): 0.465, 0.298, 0.214

CO[C@]12CC[C@H]1NC[C@@H]2C(=O)c1nccc2ccc(CCO)cc12, C19H22N2O3

Harmonic vibrations (cm^-1): 29, 36, 38, 47, 68, 82, 94, 104, 132, 149, 158, 177, 188, 214, 229, 252, 281, 295, 297, 314, 329, 354, 399, 417, 431, 446, 461, 470, 494, 516, 571, 576, 595, 625, 636, 682, 703, 714, 736, 759, 805, 808, 815, 832, 834, 858, 869, 874, 884, 892, 915, 931, 951, 966, 978, 986, 987, 994, 1009, 1027, 1032, 1055, 1088, 1100, 1102, 1113, 1133, 1142, 1147, 1156, 1164, 1181, 1184, 1215, 1219, 1228, 1236, 1246, 1255, 1262, 1266, 1268, 1276, 1291, 1302, 1335, 1350, 1360, 1373, 1380, 1390, 1395, 1418, 1423, 1458, 1473, 1474, 1478, 1483, 1485, 1494, 1506, 1512, 1515, 1521, 1543, 1602, 1633, 1676, 1741, 3012, 3020, 3033, 3058, 3071, 3076, 3078, 3082, 3102, 3107, 3113, 3126, 3130, 3142, 3144, 3166, 3180, 3188, 3198, 3220, 3517, 3831
Zero-point energy: 241.0 kcal/mol
Entropy at 298.15 K (vibrations below 60 cm^-1 counted as 60): 634.6 J/(mol K)
Rotational constants (GHz): 0.360, 0.192, 0.151